Calculated positions (Å) and forces (eV/Å, ±0.009), distorted molecules. Atoms in the order of the SMILES, hydrogens last

C=C(/C=C/c1ccc([N+](=O)[O-])cc1)B(O)O

Energy above the relaxed shape: 1.952 eV

atom x y z Fx Fy Fz
C1 -3.571 -1.645 -1.115 1.127 -2.932 -1.664
C2 -2.219 -1.750 -1.134 0.282 0.769 0.620
C3 -1.396 -0.618 -0.590 -7.689 -0.458 -1.916
C4 -0.202 -0.646 -0.223 6.252 -1.123 1.766
C5 0.474 0.474 0.390 6.382 -3.865 -0.045
C6 1.941 0.222 0.648 -2.067 6.387 1.572
C7 2.722 1.338 1.205 -3.841 -0.875 -0.995
C8 2.086 2.575 1.521 -1.011 -3.556 -0.802
N9 2.913 3.553 2.141 -1.226 1.698 -0.269
O10 2.301 4.583 2.444 0.655 0.035 0.368
O11 4.106 3.370 2.260 0.297 -0.078 0.230
C12 0.672 2.681 1.339 3.243 1.300 0.187
C13 0.010 1.654 0.739 -3.772 2.406 0.513
B14 -1.487 -2.993 -1.756 -3.494 -1.908 0.762
O15 -2.176 -4.264 -1.755 -0.652 4.561 1.955
O16 -0.349 -2.932 -2.397 3.420 1.802 -0.966
H17 -4.133 -2.502 -1.565 0.366 0.893 0.656
H18 -4.120 -0.820 -0.814 -0.742 1.551 0.689
H19 -2.041 0.266 -0.409 0.716 -0.296 -0.163
H20 0.473 -1.560 -0.268 -1.166 1.036 -0.165
H21 2.487 -0.614 0.479 0.935 -2.756 -0.761
H22 3.732 1.265 1.438 1.604 -0.406 0.159
H23 0.238 3.641 1.521 -0.463 0.118 0.275
H24 -1.069 1.810 0.599 0.425 0.092 -0.030
H25 -1.696 -4.844 -2.254 1.847 -2.471 -1.947
H26 0.159 -2.058 -2.373 -1.428 -1.920 -0.030

O=[N+]([O-])c1cc(Cl)no1

Energy above the relaxed shape: 10.043 eV

atom x y z Fx Fy Fz
O1 -0.606 -1.486 -2.118 1.028 0.658 -0.362
N2 0.349 -1.150 -1.364 -2.538 -4.047 -1.830
O3 1.400 -1.812 -1.334 -0.381 2.267 0.903
C4 -0.218 -0.321 -0.370 16.037 -1.969 3.839
C5 0.574 0.447 0.759 34.332 -27.307 -21.201
C6 -0.179 0.967 1.208 -34.244 27.644 22.205
Cl7 -0.041 2.157 2.691 -0.196 -1.577 -1.805
N8 -1.581 1.135 0.593 4.483 -2.046 1.070
O9 -1.215 0.170 -0.351 -16.536 4.893 -3.226
H10 1.649 0.027 0.830 -1.985 1.483 0.408

N#CC/C=C\[C@@H](O)F

Energy above the relaxed shape: 2.195 eV

atom x y z Fx Fy Fz
N1 -1.062 0.556 2.385 1.244 -4.162 -2.841
C2 -0.726 -0.393 1.709 -1.405 6.132 3.974
C3 -0.243 -1.397 0.871 -4.091 -2.367 -3.511
C4 -0.387 -1.065 -0.739 -1.245 -4.976 5.874
C5 -0.250 0.043 -1.272 3.215 8.196 -3.684
C6 0.430 1.317 -0.577 2.512 -4.946 -0.009
O7 1.655 0.866 0.285 -3.427 0.486 -2.529
F8 0.848 2.154 -1.492 1.317 0.983 -1.923
H9 -0.991 -2.315 1.087 1.913 1.690 -0.687
H10 0.723 -1.674 1.016 2.682 -0.742 0.876
H11 -0.851 -1.874 -1.189 -0.499 -1.382 -1.181
H12 -0.341 0.323 -2.387 -0.280 -0.989 1.793
H13 -0.302 1.843 -0.133 -2.141 1.427 3.036
H14 1.689 1.546 0.939 0.204 0.649 0.813

C/N=C\C=C\N

Energy above the relaxed shape: 0.205 eV

atom x y z Fx Fy Fz
C1 -0.217 -1.340 -2.062 -0.184 -0.731 0.030
N2 -0.515 -1.924 -0.740 -0.396 -0.668 -2.249
C3 -0.395 -1.162 0.239 0.359 1.702 1.839
C4 0.055 0.246 0.298 -0.121 -1.320 -1.382
C5 0.161 0.867 1.460 -0.579 -0.462 2.119
N6 0.649 2.118 1.644 -0.260 0.727 3.003
H7 -0.387 -2.080 -2.841 -0.103 -0.145 0.149
H8 0.831 -1.096 -2.112 0.478 0.375 -0.072
H9 -0.824 -0.473 -2.331 0.029 0.103 0.341
H10 -0.641 -1.586 1.212 0.034 -0.017 0.118
H11 0.388 0.746 -0.607 -0.160 -0.060 0.074
H12 -0.131 0.360 2.419 0.278 0.404 -1.126
H13 0.364 2.620 2.519 0.500 -0.880 -1.550
H14 0.723 2.695 0.864 0.125 0.973 -1.295

O=C1OC[C@@H](c2ccc(Cl)cc2)[C@@H]1CCl

Energy above the relaxed shape: 0.354 eV

atom x y z Fx Fy Fz
O1 -0.018 0.794 4.025 0.200 0.293 1.521
C2 -0.439 0.628 2.938 0.191 -0.319 -1.140
O3 -1.745 0.694 2.601 0.120 0.144 0.424
C4 -1.887 0.515 1.208 0.562 0.745 -1.453
C5 -0.610 -0.251 0.731 -0.694 -0.281 0.303
C6 -0.280 -0.148 -0.756 -0.449 -1.019 2.282
C7 -0.143 1.082 -1.367 -0.241 0.398 0.728
C8 0.196 1.152 -2.672 0.722 1.244 -2.234
C9 0.443 -0.024 -3.411 -0.407 1.259 0.912
Cl10 0.865 0.104 -5.040 0.299 0.027 -1.020
C11 0.312 -1.233 -2.806 -0.205 -2.148 0.749
C12 -0.067 -1.324 -1.438 0.605 1.276 -2.147
C13 0.417 0.319 1.710 -1.303 -0.117 0.275
C14 1.607 -0.494 2.040 0.839 -1.311 -1.138
Cl15 1.199 -2.174 2.551 -0.042 0.249 0.077
H16 -1.953 1.518 0.692 0.004 -0.925 0.599
H17 -2.803 -0.026 1.040 -0.212 -0.183 -0.142
H18 -0.770 -1.315 1.036 0.207 0.702 -0.484
H19 -0.308 1.989 -0.804 -0.001 0.037 0.009
H20 0.315 2.152 -3.172 -0.154 -1.230 0.503
H21 0.490 -2.168 -3.368 -0.087 0.736 0.301
H22 -0.149 -2.276 -0.993 -0.136 -0.806 0.568
H23 0.772 1.275 1.381 0.272 0.733 -0.438
H24 2.224 -0.638 1.136 -0.229 0.171 0.438
H25 2.214 -0.077 2.814 0.139 0.321 0.509

Cl/C=C/C=C/c1cccs1

Energy above the relaxed shape: 0.218 eV

atom x y z Fx Fy Fz
Cl1 -1.609 -5.048 1.137 0.037 0.053 -0.028
C2 -1.655 -3.405 0.633 1.773 -0.217 0.386
C3 -0.570 -2.611 0.601 0.260 -1.543 0.557
C4 -0.638 -1.250 0.209 0.267 0.871 -0.184
C5 0.429 -0.424 0.207 0.537 -0.971 0.493
C6 0.491 0.940 -0.146 -0.363 2.070 -0.820
C7 1.571 1.806 -0.144 0.265 -0.041 0.033
C8 1.241 3.142 -0.608 2.440 -0.961 0.994
C9 -0.040 3.275 -0.907 -2.332 0.639 -1.056
S10 -0.902 1.807 -0.741 -0.286 -0.322 0.231
H11 -2.591 -3.065 0.356 -1.750 0.493 -0.470
H12 0.384 -3.061 0.916 -0.363 0.437 -0.205
H13 -1.599 -0.863 -0.083 -0.294 0.081 -0.120
H14 1.390 -0.799 0.534 0.046 -0.318 0.039
H15 2.573 1.476 0.178 -0.642 0.339 -0.238
H16 1.969 3.937 -0.681 -0.039 -0.047 0.033
H17 -0.573 4.148 -1.314 0.444 -0.560 0.354